## Tautomers, calculated (isolated molecules, 298.15 K, machine-learned potential, ±0.017 eV)

tautomer A	tautomer B	ΔH (A to B) (eV)	ΔG (A to B) (eV)
N#CCC(=O)C(=O)O	N#CC=C(O)C(=O)O	-0.019	0.005
N#CCCC(=O)C(=O)O	N#CCC=C(O)C(=O)O	0.136	0.154